Bond dissociation enthalpies (computed, isolated molecules, 298.15 K, from a machine-learned potential, ±0.6 kcal/mol)

CCCC=Cc1cccc([N+](=O)[O-])c1:

bond	radicals formed	bond dissociation enthalpy (kcal/mol)
C-C	[CH]=CCCC + O=[N+]([O-])c1c[c]ccc1	117.8
C-H	CCCC=Cc1cc[c]c([N+](=O)[O-])c1 + [H]	115.9
C-H	CCCC=Cc1[c]c([N+](=O)[O-])ccc1 + [H]	114.7
C-H	CCCC=Cc1[c]ccc([N+](=O)[O-])c1 + [H]	113.5
C-H	CCCC=Cc1c[c]cc([N+](=O)[O-])c1 + [H]	113.4
C-H	CCC[C]=Cc1cccc([N+](=O)[O-])c1 + [H]	107.9
C-H	CCCC=[C]c1cccc([N+](=O)[O-])c1 + [H]	104.5
C-H	[CH2]CCC=Cc1cccc([N+](=O)[O-])c1 + [H]	101.4
C-C	[CH2]CC + [CH]=Cc1cccc([N+](=O)[O-])c1	101.3
C-H	C[CH]CC=Cc1cccc([N+](=O)[O-])c1 + [H]	99.0
C-C	[CH3] + [CH2]CC=Cc1cccc([N+](=O)[O-])c1	90.0
C-H	CC[CH]C=Cc1cccc([N+](=O)[O-])c1 + [H]	81.4
C-N	CCCC=Cc1c[c]ccc1 + O=[N+][O-]	73.8
C-C	[CH2]C + [CH2]C=Cc1cccc([N+](=O)[O-])c1	70.3

CCc1cccc(C=CCC(=O)OC)c1:

bond	radicals formed	bond dissociation enthalpy (kcal/mol)
C-C	CCc1c[c]ccc1 + [CH]=CCC(=O)OC	116.7
C-H	CCc1[c]ccc(C=CCC(=O)OC)c1 + [H]	112.9
C-H	CCc1cc[c]c(C=CCC(=O)OC)c1 + [H]	112.6
C-H	CCc1c[c]cc(C=CCC(=O)OC)c1 + [H]	112.5
C-H	CCc1[c]c(C=CCC(=O)OC)ccc1 + [H]	112.1
C-H	CCc1cccc(C=[C]CC(=O)OC)c1 + [H]	110.0
C-H	CCc1cccc([C]=CCC(=O)OC)c1 + [H]	104.7
C-C	[CH2]C + COC(=O)CC=Cc1c[c]ccc1	102.2
C-H	[CH2]Cc1cccc(C=CCC(=O)OC)c1 + [H]	101.8
C-O	CCc1cccc(C=CC[C]=O)c1 + C[O]	100.0
C-H	[CH2]OC(=O)CC=Cc1cccc(CC)c1 + [H]	99.5
C-C	[CH]=Cc1cccc(CC)c1 + [CH2]C(=O)OC	96.9
C-O	CCc1cccc(C=CCC([O])=O)c1 + [CH3]	87.7
C-H	C[CH]c1cccc(C=CCC(=O)OC)c1 + [H]	87.5
C-C	[CH3] + [CH2]c1cccc(C=CCC(=O)OC)c1	77.5
C-H	CCc1cccc(C=C[CH]C(=O)OC)c1 + [H]	76.7
C-C	[CH2]C=Cc1cccc(CC)c1 + CO[C]=O	74.1

CCc1cccc(C=CCC(C)(C)C)c1:

bond	radicals formed	bond dissociation enthalpy (kcal/mol)
C-C	CCc1c[c]ccc1 + [CH]=CCC(C)(C)C	116.7
C-H	CCc1[c]ccc(C=CCC(C)(C)C)c1 + [H]	112.8
C-H	CCc1c[c]cc(C=CCC(C)(C)C)c1 + [H]	112.3
C-H	CCc1cc[c]c(C=CCC(C)(C)C)c1 + [H]	112.2
C-H	CCc1[c]c(C=CCC(C)(C)C)ccc1 + [H]	111.8
C-H	CCc1cccc(C=[C]CC(C)(C)C)c1 + [H]	107.1
C-H	CCc1cccc([C]=CCC(C)(C)C)c1 + [H]	103.8
C-H	[CH2]C(C)(C)CC=Cc1cccc(CC)c1 + [H]	102.1
C-C	[CH2]C + CC(C)(C)CC=Cc1c[c]ccc1	102.0
C-H	[CH2]Cc1cccc(C=CCC(C)(C)C)c1 + [H]	101.8
C-C	[CH]=Cc1cccc(CC)c1 + [CH2]C(C)(C)C	101.6
C-C	CCc1cccc(C=CC[C](C)C)c1 + [CH3]	87.6
C-H	C[CH]c1cccc(C=CCC(C)(C)C)c1 + [H]	87.3
C-H	CCc1cccc(C=C[CH]C(C)(C)C)c1 + [H]	80.9
C-C	[CH3] + [CH2]c1cccc(C=CCC(C)(C)C)c1	77.4
C-C	[CH2]C=Cc1cccc(CC)c1 + C[C](C)C	67.9

CCc1cccc(C=CCC(F)(F)F)c1:

bond	radicals formed	bond dissociation enthalpy (kcal/mol)
C-F	CCc1cccc(C=CC[C](F)F)c1 + [F]	127.9
C-C	CCc1c[c]ccc1 + [CH]=CCC(F)(F)F	117.1
C-H	CCc1cc[c]c(C=CCC(F)(F)F)c1 + [H]	113.2
C-H	CCc1[c]ccc(C=CCC(F)(F)F)c1 + [H]	112.9
C-H	CCc1c[c]cc(C=CCC(F)(F)F)c1 + [H]	112.6
C-H	CCc1[c]c(C=CCC(F)(F)F)ccc1 + [H]	112.0
C-H	CCc1cccc(C=[C]CC(F)(F)F)c1 + [H]	109.8
C-H	CCc1cccc([C]=CCC(F)(F)F)c1 + [H]	104.3
C-C	[CH]=Cc1cccc(CC)c1 + [CH2]C(F)(F)F	103.9
C-C	[CH2]C + FC(F)(F)CC=Cc1c[c]ccc1	102.4
C-H	[CH2]Cc1cccc(C=CCC(F)(F)F)c1 + [H]	101.8
C-H	C[CH]c1cccc(C=CCC(F)(F)F)c1 + [H]	87.4
C-H	CCc1cccc(C=C[CH]C(F)(F)F)c1 + [H]	83.1
C-C	[CH2]C=Cc1cccc(CC)c1 + F[C](F)F	81.9
C-C	[CH3] + [CH2]c1cccc(C=CCC(F)(F)F)c1	77.6

CCc1cccc(C=CCC2CC2)c1:

bond	radicals formed	bond dissociation enthalpy (kcal/mol)
C-C	CCc1c[c]ccc1 + [CH]=CCC1CC1	116.5
C-H	CCc1[c]ccc(C=CCC2CC2)c1 + [H]	112.8
C-H	CCc1[c]c(C=CCC2CC2)ccc1 + [H]	112.7
C-H	CCc1c[c]cc(C=CCC2CC2)c1 + [H]	112.3
C-H	CCc1cc[c]c(C=CCC2CC2)c1 + [H]	112.2
C-H	CCc1cccc(C=CCC2[CH]C2)c1 + [H]	108.8
C-H	CCc1cccc(C=[C]CC2CC2)c1 + [H]	108.3
C-H	CCc1cccc(C=CC[C]2CC2)c1 + [H]	106.7
C-H	CCc1cccc([C]=CCC2CC2)c1 + [H]	104.0
C-H	[CH2]Cc1cccc(C=CCC2CC2)c1 + [H]	102.1
C-C	[CH2]C + [c]1cccc(C=CCC2CC2)c1	102.0
C-C	[CH]=Cc1cccc(CC)c1 + [CH2]C1CC1	98.1
C-H	C[CH]c1cccc(C=CCC2CC2)c1 + [H]	87.4
C-C	[CH2]C=Cc1cccc(CC)c1 + [CH]1CC1	79.4
C-H	CCc1cccc(C=C[CH]C2CC2)c1 + [H]	79.3
C-C	[CH3] + [CH2]c1cccc(C=CCC2CC2)c1	77.4

CCc1cccc(C=CCC=O)c1:

bond	radicals formed	bond dissociation enthalpy (kcal/mol)
C-C	CCc1c[c]ccc1 + [CH]=CCC=O	116.4
C-H	CCc1cc[c]c(C=CCC=O)c1 + [H]	112.9
C-H	CCc1[c]ccc(C=CCC=O)c1 + [H]	112.7
C-H	CCc1c[c]cc(C=CCC=O)c1 + [H]	112.3
C-H	CCc1[c]c(C=CCC=O)ccc1 + [H]	111.9
C-H	CCc1cccc(C=[C]CC=O)c1 + [H]	108.7
C-H	CCc1cccc([C]=CCC=O)c1 + [H]	104.5
C-C	[CH2]C + O=CCC=Cc1c[c]ccc1	102.1
C-H	[CH2]Cc1cccc(C=CCC=O)c1 + [H]	101.8
C-C	[CH]=Cc1cccc(CC)c1 + [CH2]C=O	93.4
C-H	CCc1cccc(C=CC[C]=O)c1 + [H]	88.8
C-H	C[CH]c1cccc(C=CCC=O)c1 + [H]	87.4
C-C	[CH3] + [CH2]c1cccc(C=CCC=O)c1	77.6
C-H	CCc1cccc(C=C[CH]C=O)c1 + [H]	74.6
C-C	[CH2]C=Cc1cccc(CC)c1 + [CH]=O	63.8